Computed geometry and vibrations (isolated molecules, Å, at the energy minimum)

FC(F)[C@]12CCS[C@H]1CN[C@@H](Cl)C2, C8H12ClF2NS:

Frequencies (harmonic, cm-1): 58, 78, 89, 152, 174, 203, 232, 258, 286, 320, 379, 394, 405, 455, 465, 522, 558, 576, 622, 678, 714, 720, 771, 862, 879, 928, 940, 979, 991, 1018, 1044, 1076, 1100, 1108, 1120, 1141, 1157, 1190, 1212, 1220, 1234, 1268, 1293, 1311, 1316, 1336, 1356, 1360, 1390, 1395, 1421, 1424, 1479, 1486, 1494, 1497, 1516, 2995, 3051, 3059, 3071, 3073, 3082, 3103, 3120, 3122, 3130, 3149, 3604
Zero-point energy: 5.468 eV
Entropy at 298.15 K (vibrations below 60 cm^-1 counted as 60): 456.7 J/(mol K)
Rotational constants (GHz): 0.766, 0.523, 0.408

25
FC(F)[C@]12CCS[C@H]1CN[C@@H](Cl)C2 C8H12ClF2NS
F -1.65 -1.12 1.72
C -0.59 -1.67 1.07
F -1.08 -2.72 0.36
C 0.07 -0.68 0.13
C 1.14 -1.44 -0.67
C 2.26 -0.46 -0.98
S 2.56 0.37 0.59
C 0.78 0.45 0.95
C 0.19 1.82 0.63
N -1.25 1.71 0.76
C -1.87 0.99 -0.27
Cl -2.37 2.09 -1.70
C -0.95 -0.08 -0.85
H 0.10 -2.06 1.82
H 1.55 -2.25 -0.07
H 0.71 -1.88 -1.57
H 3.18 -0.96 -1.29
H 1.98 0.25 -1.75
H 0.65 0.27 2.02
H 0.56 2.55 1.35
H 0.51 2.15 -0.36
H -1.72 2.56 1.01
H -2.83 0.60 0.05
H -0.38 0.38 -1.66
H -1.54 -0.87 -1.30

FC(F)[C@]12SCC[C@H]1CCC[C@@H]2OC(F)(F)F, C10H13F5OS:

Frequencies (harmonic, cm-1): 29, 49, 65, 96, 107, 155, 179, 194, 197, 238, 243, 287, 308, 338, 371, 414, 441, 449, 481, 535, 545, 578, 616, 628, 634, 676, 686, 722, 738, 823, 848, 867, 895, 907, 944, 954, 979, 999, 1039, 1048, 1071, 1082, 1092, 1120, 1133, 1147, 1177, 1185, 1195, 1212, 1238, 1246, 1265, 1290, 1292, 1302, 1310, 1356, 1359, 1379, 1382, 1399, 1402, 1404, 1408, 1411, 1485, 1495, 1497, 1505, 1513, 3030, 3036, 3051, 3062, 3062, 3076, 3082, 3099, 3108, 3115, 3126, 3127, 3148
Zero-point energy: 6.309 eV
Entropy at 298.15 K (vibrations below 60 cm^-1 counted as 60): 516.3 J/(mol K)
Rotational constants (GHz): 0.710, 0.335, 0.278

30
FC(F)[C@]12SCC[C@H]1CCC[C@@H]2OC(F)(F)F C10H13F5OS
F -0.61 2.16 -2.09
C -0.38 2.05 -0.76
F -1.26 2.87 -0.14
C -0.55 0.59 -0.32
S -2.30 0.10 -0.49
C -2.69 0.35 1.27
C -1.45 0.93 1.95
C -0.23 0.42 1.18
C 0.04 -1.04 1.57
C 1.01 -1.75 0.65
C 0.47 -1.71 -0.77
C 0.31 -0.28 -1.24
O 1.60 0.40 -1.27
C 2.50 0.03 -2.18
F 1.96 -0.29 -3.36
F 3.35 1.03 -2.36
F 3.22 -1.03 -1.79
H 0.62 2.43 -0.56
H -2.98 -0.61 1.70
H -3.54 1.03 1.34
H -1.40 0.61 2.99
H -1.49 2.02 1.94
H 0.66 1.02 1.42
H -0.91 -1.58 1.57
H 0.41 -1.04 2.60
H 1.99 -1.28 0.69
H 1.13 -2.79 0.97
H 1.12 -2.25 -1.46
H -0.51 -2.18 -0.82
H -0.10 -0.24 -2.25

FC(F)[C@]12SCC[C@@H]1CCC[C@H]2OC(F)(F)F, C10H13F5OS:

Frequencies (harmonic, cm-1): 40, 49, 54, 74, 84, 144, 174, 191, 207, 220, 258, 284, 303, 348, 376, 426, 437, 459, 491, 514, 540, 552, 602, 627, 638, 651, 684, 711, 737, 823, 849, 869, 878, 903, 949, 962, 994, 1011, 1035, 1053, 1081, 1087, 1098, 1112, 1152, 1165, 1166, 1183, 1189, 1220, 1230, 1256, 1275, 1286, 1292, 1322, 1323, 1342, 1363, 1380, 1385, 1393, 1401, 1412, 1421, 1436, 1494, 1497, 1503, 1513, 1517, 3028, 3039, 3048, 3055, 3064, 3078, 3080, 3097, 3105, 3111, 3118, 3119, 3138
Zero-point energy: 6.309 eV
Entropy at 298.15 K (vibrations below 60 cm^-1 counted as 60): 521.9 J/(mol K)
Rotational constants (GHz): 0.631, 0.337, 0.315

30
FC(F)[C@]12SCC[C@@H]1CCC[C@H]2OC(F)(F)F C10H13F5OS
F -0.09 -3.00 -0.19
C 0.71 -1.96 0.12
F 1.41 -2.31 1.24
C -0.09 -0.68 0.41
S -1.41 -1.06 1.60
C -2.68 -1.29 0.29
C -2.02 -1.04 -1.07
C -0.83 -0.13 -0.82
C 0.12 0.16 -1.97
C 1.18 1.16 -1.52
C 1.89 0.75 -0.22
C 0.91 0.38 0.89
O 0.16 1.57 1.24
C 0.48 2.13 2.41
F 0.29 1.31 3.45
F 1.77 2.51 2.46
F -0.27 3.20 2.57
H 1.43 -1.85 -0.69
H -3.09 -2.29 0.37
H -3.47 -0.57 0.48
H -2.73 -0.57 -1.76
H -1.70 -1.98 -1.51
H -1.23 0.83 -0.49
H -0.44 0.57 -2.81
H 0.59 -0.76 -2.34
H 1.92 1.32 -2.30
H 0.69 2.12 -1.35
H 2.52 1.56 0.13
H 2.55 -0.10 -0.41
H 1.44 0.03 1.77

FC(F)[C@]12SCC[C@@H]1CCC[C@@H]2OC(F)(F)F, C10H13F5OS:

Frequencies (harmonic, cm-1): 33, 56, 69, 72, 95, 137, 176, 193, 210, 231, 248, 298, 315, 346, 370, 398, 426, 439, 473, 495, 525, 550, 562, 627, 629, 658, 705, 719, 765, 818, 837, 871, 891, 908, 934, 982, 994, 1002, 1038, 1056, 1084, 1094, 1097, 1132, 1144, 1162, 1177, 1185, 1192, 1213, 1251, 1253, 1269, 1285, 1311, 1317, 1323, 1352, 1354, 1370, 1379, 1387, 1388, 1406, 1422, 1442, 1492, 1496, 1502, 1514, 1517, 2987, 3026, 3053, 3068, 3071, 3078, 3083, 3090, 3112, 3123, 3135, 3137, 3142
Zero-point energy: 6.308 eV
Entropy at 298.15 K (vibrations below 60 cm^-1 counted as 60): 521.3 J/(mol K)
Rotational constants (GHz): 0.646, 0.334, 0.295

30
FC(F)[C@]12SCC[C@@H]1CCC[C@@H]2OC(F)(F)F C10H13F5OS
F 0.27 1.97 2.05
C -0.62 1.21 1.36
F -1.25 2.06 0.50
C 0.09 0.06 0.63
S 0.94 -0.91 1.91
C 2.50 0.04 1.74
C 2.39 0.93 0.49
C 1.23 0.41 -0.34
C 0.76 1.23 -1.53
C -0.28 0.41 -2.30
C -1.42 -0.10 -1.41
C -0.91 -0.79 -0.15
O -2.04 -1.10 0.71
C -2.46 -2.36 0.70
F -2.79 -2.79 -0.53
F -3.52 -2.46 1.48
F -1.53 -3.22 1.15
H -1.36 0.83 2.06
H 3.30 -0.69 1.65
H 2.66 0.62 2.64
H 3.31 0.89 -0.09
H 2.22 1.97 0.78
H 1.54 -0.56 -0.73
H 0.34 2.18 -1.21
H 1.61 1.44 -2.18
H -0.70 0.98 -3.12
H 0.23 -0.45 -2.75
H -2.04 -0.81 -1.96
H -2.06 0.73 -1.12
H -0.41 -1.72 -0.41

FC(F)[C@H]1C[C@H](COc2nc[nH]n2)[C@@H]2CCC[C@H]21, C12H17F2N3O:

Frequencies (harmonic, cm-1): 22, 30, 47, 71, 101, 104, 122, 147, 156, 172, 231, 269, 323, 328, 347, 445, 478, 485, 491, 512, 538, 608, 654, 666, 690, 761, 768, 774, 794, 837, 858, 873, 883, 897, 944, 951, 960, 985, 989, 1002, 1004, 1039, 1050, 1079, 1081, 1103, 1110, 1131, 1146, 1168, 1175, 1187, 1196, 1218, 1229, 1236, 1258, 1277, 1291, 1302, 1305, 1314, 1325, 1328, 1335, 1358, 1362, 1383, 1389, 1403, 1408, 1412, 1427, 1442, 1491, 1491, 1494, 1504, 1511, 1520, 1537, 1590, 3030, 3036, 3042, 3050, 3054, 3058, 3066, 3068, 3076, 3086, 3093, 3095, 3102, 3119, 3120, 3272, 3688
Zero-point energy: 7.996 eV
Entropy at 298.15 K (vibrations below 60 cm^-1 counted as 60): 534.0 J/(mol K)
Rotational constants (GHz): 0.791, 0.225, 0.203

35
FC(F)[C@H]1C[C@H](COc2nc[nH]n2)[C@@H]2CCC[C@H]21 C12H17F2N3O
F -3.81 -0.48 -2.33
C -3.37 -0.36 -1.05
F -3.67 0.91 -0.65
C -1.89 -0.64 -0.98
C -1.05 0.41 -1.77
C -0.30 1.30 -0.74
C 1.21 1.16 -0.82
O 1.56 -0.21 -0.63
C 2.86 -0.47 -0.67
N 3.30 -1.75 -0.49
C 4.61 -1.60 -0.60
N 4.92 -0.32 -0.84
N 3.79 0.44 -0.89
C -0.91 0.90 0.60
C -0.22 0.88 1.96
C -1.10 -0.12 2.77
C -1.99 -0.88 1.74
C -1.30 -0.57 0.43
H -3.96 -1.04 -0.43
H -1.77 -1.63 -1.41
H -1.69 1.01 -2.42
H -0.33 -0.11 -2.41
H -0.50 2.36 -0.94
H 1.71 1.77 -0.07
H 1.57 1.48 -1.80
H 5.34 -2.38 -0.52
H 5.82 0.10 -0.97
H -1.85 1.46 0.71
H 0.79 0.49 1.86
H -0.16 1.85 2.43
H -1.72 0.41 3.49
H -0.48 -0.81 3.33
H -2.06 -1.94 1.96
H -3.01 -0.47 1.75
H -0.36 -1.14 0.39

FC(F)[C@H]1C[C@H](COc2nc[nH]n2)[C@@H]2CCC[C@@H]21, C12H17F2N3O:

Frequencies (harmonic, cm-1): 25, 39, 51, 58, 80, 100, 127, 158, 212, 228, 244, 256, 304, 330, 344, 425, 478, 496, 518, 536, 553, 561, 641, 666, 694, 729, 768, 771, 802, 857, 874, 887, 914, 932, 936, 950, 969, 989, 996, 1009, 1017, 1033, 1043, 1068, 1077, 1091, 1104, 1112, 1150, 1162, 1173, 1181, 1191, 1203, 1227, 1232, 1258, 1271, 1295, 1302, 1303, 1308, 1318, 1329, 1341, 1350, 1358, 1364, 1377, 1387, 1392, 1417, 1426, 1434, 1491, 1492, 1495, 1500, 1514, 1518, 1538, 1589, 3020, 3023, 3032, 3040, 3042, 3060, 3067, 3076, 3080, 3086, 3087, 3094, 3100, 3103, 3110, 3270, 3690
Zero-point energy: 7.992 eV
Entropy at 298.15 K (vibrations below 60 cm^-1 counted as 60): 533.2 J/(mol K)
Rotational constants (GHz): 0.879, 0.196, 0.175

35
FC(F)[C@H]1C[C@H](COc2nc[nH]n2)[C@@H]2CCC[C@@H]21 C12H17F2N3O
F -2.88 -1.68 3.34
C -2.87 -1.08 2.12
F -2.78 0.26 2.35
C -1.71 -1.58 1.30
C -1.69 -0.97 -0.10
C -0.84 0.30 0.04
C -0.37 0.82 -1.30
O 0.43 1.99 -1.04
C 0.92 2.58 -2.12
N 1.72 3.67 -2.00
C 1.99 3.95 -3.26
N 1.38 3.08 -4.08
N 0.68 2.17 -3.36
C 0.27 -0.11 1.02
C 1.52 -0.75 0.41
C 1.99 -1.71 1.49
C 0.68 -2.37 1.91
C -0.34 -1.22 1.92
H -3.84 -1.26 1.65
H -1.84 -2.67 1.26
H -1.19 -1.67 -0.79
H -2.68 -0.78 -0.50
H -1.45 1.07 0.51
H -1.21 1.10 -1.93
H 0.23 0.09 -1.84
H 2.60 4.77 -3.60
H 1.39 3.04 -5.08
H 0.58 0.75 1.61
H 2.27 -0.01 0.12
H 1.27 -1.33 -0.49
H 2.74 -2.43 1.15
H 2.41 -1.15 2.33
H 0.39 -3.11 1.15
H 0.73 -2.89 2.87
H -0.48 -0.86 2.94